Electron affinities of radicals (calculated, gas phase, 298.15 K, ±2 kJ/mol)

| radical | anion | electron affinity (kJ/mol) |
| --- | --- | --- |
| [CH2]C(=O)Oc1ccc(S)nc1 | [CH2-]C(=O)Oc1ccc(S)nc1 | 235.6 |
| CC(=O)Oc1ccc([S])nc1 | CC(=O)Oc1ccc([S-])nc1 | 262.4 |